A relaxed molecule: calculated positions (bohr); atoms in the order of the SMILES, hydrogens last

C1: at (1.934, 6.888, 2.346)
C2: at (2.140, 4.342, 1.308)
C3: at (2.339, 2.253, 0.419)
C4: at (2.455, -0.287, -0.646)
C5: at (-0.167, -1.579, -0.603)
N6: at (-1.363, -1.685, 1.864)
C7: at (-1.881, -0.237, -2.334)
N8: at (-3.232, 0.788, -3.714)
S9: at (0.348, -4.770, -1.782)
C10: at (-2.871, -5.847, -2.004)
H11: at (-0.033, 7.364, 2.708)
H12: at (2.694, 8.269, 1.024)
H13: at (2.974, 7.043, 4.114)
H14: at (3.740, -1.470, 0.452)
H15: at (3.156, -0.231, -2.583)
H16: at (-0.225, -2.665, 3.051)
H17: at (-1.547, 0.096, 2.555)
H18: at (-3.877, -4.805, -3.461)
H19: at (-2.771, -7.831, -2.522)
H20: at (-3.809, -5.640, -0.192)

Bonds of each atom but hydrogen, with their lengths:
C1: C2 2.757, H11 2.056, H12 2.057, H13 2.057
C2: C1 2.757, C3 2.279
C3: C2 2.279, C4 2.757
C4: C3 2.757, C5 2.923, H14 2.063, H15 2.061
C5: C4 2.923, N6 2.744, C7 2.781, S9 3.441
N6: C5 2.744, H16 1.914, H17 1.919
C7: C5 2.781, N8 2.186
N8: C7 2.186
S9: C5 3.441, C10 3.402
C10: S9 3.402, H18 2.054, H19 2.053, H20 2.051

Triple bonds: C2#C3, C7#N8

SMILES: CC#CC[C@@](N)(C#N)SC